Computed electron affinities of radicals (gas phase, 298.15 K, from a machine-learned potential, ±1.9 kJ/mol)

radical: anion | electron affinity (kJ/mol)
CSCO[CH]C(C)=O: CSCO[CH-]C(C)=O | 159
[CH2]C(=O)COCSC: [CH2-]C(=O)COCSC | 208
[CH2]C(=O)ON=CCl: [CH2-]C(=O)ON=CCl | 213
COC(=O)[C](N)Cl: COC(=O)[C-](N)Cl | 126
N=CC=CC([O])=O: N=CC=CC(=O)[O-] | 366
O=C[CH]CC(=O)CCO: O=C[CH-]CC(=O)CCO | 259
O=CC[CH]C(=O)CCO: O=CC[CH-]C(=O)CCO | 256
O=CCCC(=O)[CH]CO: O=CCCC(=O)[CH-]CO | 235
[O]CCC(=O)CCC=O: O=CCCC(=O)CC[O-] | 247
[S]C1COC2OCCC12: [S-]C1COC2OCCC12 | 247
N#C[CH]BCS: N#C[CH-]BCS | 290